## Reaction enthalpies from bond strengths, computed (gas phase, 298.15 K, bond dissociation enthalpies in kcal/mol, from a machine-learned potential, ±0.5 kcal/mol)

NCN1CCOC(C=O)C1 + C -> CN + CN1CCOC(C=O)C1
Broken: N-C in NCN1CCOC(C=O)C1 81.4, C-H in C 104.7
Formed: N-C in CN 84.2, C-H in CN1CCOC(C=O)C1 93.6
ΔH = 186.1 - 177.8 = 8.3 kcal/mol